**Conformers (computed, gas phase, atoms numbered as in the SMILES, hydrogens last, machine-learned potential, ±0.4 kJ/mol)**

C[S@](=O)/N=C\C=C/c1ccccc1

conformer	shape	energy above the lowest (kJ/mol)
1	C1-S2-N4-C5 130°; N4-C5-C6-C7 -173°; C6-C7-C8-C9 -141°	0.0
2	C1-S2-N4-C5 132°; N4-C5-C6-C7 -176°; C6-C7-C8-C9 -140°	0.1
3	C1-S2-N4-C5 133°; N4-C5-C6-C7 170°; C6-C7-C8-C9 -42°	0.6

C[S@](=O)/N=C\C=C\c1ccccc1

conformer	shape	energy above the lowest (kJ/mol)
1	C1-S2-N4-C5 131°; N4-C5-C6-C7 180°; C6-C7-C8-C9 179°	0.0
2	C1-S2-N4-C5 -116°; N4-C5-C6-C7 177°; C6-C7-C8-C9 177°	19.1
3	C1-S2-N4-C5 -104°; N4-C5-C6-C7 177°; C6-C7-C8-C9 177°	19.3

CO[C@H](N)C(=O)NCOC(C)=O

conformer	shape	energy above the lowest (kJ/mol)
1	C1-O2-C3-N4 51°; O2-C3-N4-H17 94°; O2-C3-C5-O6 151°; C3-C5-N7-C8 -173°; C5-N7-C8-O9 93°; hydrogen bond N4-H···O6 2.16 Å	0.0
2	C1-O2-C3-N4 64°; O2-C3-N4-H17 -85°; O2-C3-C5-O6 112°; C3-C5-N7-C8 168°; C5-N7-C8-O9 -86°	4.1
3	C1-O2-C3-N4 -169°; O2-C3-N4-H17 -58°; O2-C3-C5-O6 -142°; C3-C5-N7-C8 172°; C5-N7-C8-O9 -90°	5.7
4	C1-O2-C3-N4 52°; O2-C3-N4-H17 97°; O2-C3-C5-O6 146°; C3-C5-N7-C8 174°; C5-N7-C8-O9 -84°; hydrogen bond N4-H···O6 2.16 Å	7.5
5	C1-O2-C3-N4 -67°; O2-C3-N4-H17 173°; O2-C3-C5-O6 168°; C3-C5-N7-C8 176°; C5-N7-C8-O9 -86°	8.1